Conformers of C=C[C@@H]1CNC[C@]23[C@@H](CCC[C@H]2O[C@H](C(F)F)[C@H]3C)C1, computed (isolated molecules, atoms numbered as in the SMILES, hydrogens last, ±0.1 kcal/mol)

| conformer | shape | energy above the lowest (kcal/mol) |
| --- | --- | --- |
| 1 | C1-C2-C3-C4 -116°; O13-C14-C15-F16 -67°; C6 on C7 axial; C18 on C7 equatorial; C20 on C8 equatorial; O13 on C12 axial | 0.00 |
| 2 | C1-C2-C3-C4 121°; O13-C14-C15-F16 -67°; C6 on C7 axial; C18 on C7 equatorial; C20 on C8 equatorial; O13 on C12 axial | 0.62 |
| 3 | C1-C2-C3-C4 121°; O13-C14-C15-F16 -176°; C6 on C7 axial; C18 on C7 equatorial; C20 on C8 equatorial; O13 on C12 axial | 1.23 |
| 4 | C1-C2-C3-C4 -116°; O13-C14-C15-F16 62°; C6 on C7 axial; C18 on C7 equatorial; C20 on C8 equatorial; O13 on C12 axial | 1.56 |
| 5 | C1-C2-C3-C4 -108°; O13-C14-C15-F16 -176°; C6 on C7 axial; C18 on C7 equatorial; C20 on C8 equatorial; O13 on C12 axial | 2.96 |